## Calculated geometry and vibrations (gas phase, Å, at the energy minimum)

### NCNC(=O)Nc1ccccc1, C8H11N3O

Vibrational wavenumbers, cm⁻¹: 34, 62, 106, 123, 193, 214, 266, 309, 346, 378, 414, 503, 515, 542, 621, 643, 692, 702, 741, 765, 780, 848, 874, 884, 917, 955, 982, 1002, 1015, 1029, 1051, 1074, 1110, 1162, 1172, 1199, 1248, 1282, 1293, 1338, 1353, 1362, 1448, 1473, 1484, 1530, 1538, 1605, 1643, 1655, 1656, 1775, 3018, 3062, 3168, 3185, 3194, 3209, 3252, 3482, 3503, 3596, 3639
Zero-point energy: 5.220 eV
Entropy at 298.15 K (vibrations below 60 cm^-1 counted as 60): 432.6 J/(mol K)
Rotational constants (GHz): 2.021, 0.534, 0.430

23
NCNC(=O)Nc1ccccc1 C8H11N3O
N -1.752 -2.601 -0.527
C -1.391 -2.155 -1.870
N -1.716 -0.756 -2.026
C -0.957 0.268 -1.466
O -0.921 1.373 -1.973
N -0.316 -0.112 -0.319
C 0.505 0.682 0.495
C 0.872 0.145 1.732
C 1.701 0.852 2.589
C 2.179 2.107 2.225
C 1.813 2.637 0.995
C 0.981 1.941 0.124
H -1.479 -3.565 -0.388
H -2.754 -2.536 -0.401
H -0.320 -2.338 -1.991
H -1.918 -2.686 -2.665
H -2.068 -0.481 -2.927
H -0.622 -0.997 0.067
H 0.500 -0.831 2.018
H 1.972 0.421 3.543
H 2.825 2.660 2.890
H 2.176 3.612 0.699
H 0.692 2.361 -0.824

### CSCC(=S)Oc1ccccc1, C9H10OS2

Vibrational wavenumbers, cm⁻¹: 30, 35, 58, 76, 102, 157, 175, 238, 264, 344, 410, 417, 447, 495, 585, 623, 644, 701, 719, 734, 767, 792, 835, 842, 902, 924, 982, 983, 1004, 1006, 1021, 1043, 1092, 1136, 1173, 1180, 1220, 1238, 1265, 1322, 1332, 1346, 1361, 1454, 1471, 1489, 1491, 1527, 1644, 1649, 3046, 3078, 3139, 3148, 3151, 3188, 3196, 3204, 3211, 3216
Zero-point energy: 4.607 eV
Entropy at 298.15 K (vibrations below 60 cm^-1 counted as 60): 465.9 J/(mol K)
Rotational constants (GHz): 1.553, 0.384, 0.371

22
CSCC(=S)Oc1ccccc1 C9H10OS2
C -1.388 -3.450 1.223
S -2.512 -2.129 0.741
C -1.899 -0.791 1.800
C -0.617 -0.244 1.254
S 0.865 -0.687 1.755
O -0.888 0.637 0.277
C 0.168 1.132 -0.490
C 0.633 0.376 -1.553
C 1.634 0.905 -2.358
C 2.151 2.170 -2.094
C 1.665 2.911 -1.023
C 0.663 2.392 -0.209
H -0.359 -3.203 0.974
H -1.696 -4.329 0.662
H -1.472 -3.655 2.288
H -1.757 -1.160 2.812
H -2.670 -0.022 1.781
H 0.211 -0.602 -1.735
H 2.008 0.330 -3.192
H 2.927 2.578 -2.725
H 2.062 3.895 -0.818
H 0.270 2.947 0.630

### CS(=O)(=O)[C@@H]1[C@@H](NO)[C@@H]2CCCC[C@H]2CC[C@H](O)N1C=O, C13H24N2O5S

Vibrational wavenumbers, cm⁻¹: 46, 63, 73, 95, 109, 124, 140, 172, 182, 195, 211, 214, 236, 251, 263, 276, 282, 294, 305, 323, 341, 360, 371, 389, 410, 446, 450, 480, 491, 506, 520, 528, 556, 581, 585, 610, 625, 746, 768, 780, 797, 814, 843, 870, 886, 892, 912, 929, 966, 974, 983, 988, 1025, 1027, 1032, 1051, 1061, 1073, 1093, 1095, 1100, 1124, 1138, 1141, 1156, 1171, 1184, 1191, 1210, 1227, 1243, 1256, 1267, 1281, 1284, 1302, 1325, 1327, 1335, 1351, 1355, 1363, 1363, 1372, 1383, 1388, 1393, 1396, 1397, 1406, 1409, 1421, 1438, 1460, 1464, 1469, 1480, 1487, 1490, 1494, 1496, 1507, 1512, 1543, 1715, 2972, 3002, 3010, 3021, 3024, 3026, 3032, 3035, 3051, 3059, 3060, 3062, 3064, 3074, 3079, 3080, 3085, 3104, 3108, 3162, 3180, 3524, 3693, 3736
Zero-point energy: 10.524 eV
Entropy at 298.15 K (vibrations below 60 cm^-1 counted as 60): 597.9 J/(mol K)
Rotational constants (GHz): 0.395, 0.263, 0.187

45
CS(=O)(=O)[C@@H]1[C@@H](NO)[C@@H]2CCCC[C@H]2CC[C@H](O)N1C=O C13H24N2O5S
C -3.537 -2.128 0.934
S -3.250 -0.450 0.462
O -3.621 -0.290 -0.915
O -3.861 0.378 1.468
C -1.424 -0.319 0.552
C -0.911 1.071 0.137
N -1.468 2.060 1.067
O -2.645 2.650 0.513
C 0.630 1.298 0.133
C 0.858 2.401 -0.916
C 2.285 2.921 -0.962
C 3.237 1.769 -1.235
C 3.046 0.689 -0.184
C 1.615 0.134 -0.094
C 1.615 -0.951 1.010
C 1.245 -2.355 0.531
C -0.260 -2.542 0.485
O -0.671 -3.765 -0.039
N -0.891 -1.413 -0.224
C -0.865 -1.393 -1.583
O -0.334 -2.266 -2.254
H -3.019 -2.810 0.267
H -4.615 -2.249 0.853
H -3.226 -2.261 1.967
H -1.191 -0.481 1.603
H -1.293 1.282 -0.867
H -0.830 2.844 1.104
H -3.349 2.210 1.007
H 0.876 1.699 1.126
H 0.156 3.221 -0.749
H 0.606 1.981 -1.896
H 2.540 3.390 -0.007
H 2.373 3.691 -1.730
H 3.033 1.356 -2.227
H 4.273 2.110 -1.237
H 3.722 -0.149 -0.369
H 3.315 1.095 0.798
H 1.392 -0.334 -1.057
H 2.615 -0.992 1.442
H 0.963 -0.658 1.839
H 1.664 -2.541 -0.459
H 1.644 -3.114 1.205
H -0.648 -2.505 1.504
H -0.423 -3.748 -0.975
H -1.374 -0.535 -2.030

### CS(=O)(=O)[C@@H]1[C@H](NO)[C@@H]2CCCC[C@@H]2CC[C@@H](O)N1C=O, C13H24N2O5S

Vibrational wavenumbers, cm⁻¹: 44, 54, 70, 87, 103, 107, 136, 149, 168, 177, 198, 208, 214, 224, 233, 242, 261, 287, 294, 311, 324, 344, 355, 369, 396, 406, 436, 472, 483, 499, 540, 542, 565, 584, 614, 633, 646, 688, 718, 759, 769, 796, 836, 857, 868, 896, 919, 926, 966, 969, 978, 987, 1003, 1030, 1034, 1039, 1051, 1063, 1094, 1109, 1122, 1127, 1140, 1149, 1162, 1176, 1191, 1200, 1230, 1243, 1256, 1272, 1286, 1291, 1306, 1314, 1327, 1331, 1344, 1353, 1355, 1358, 1368, 1373, 1378, 1382, 1384, 1390, 1396, 1399, 1415, 1423, 1434, 1453, 1458, 1463, 1482, 1491, 1493, 1497, 1505, 1510, 1520, 1531, 1734, 2998, 3023, 3024, 3029, 3038, 3045, 3045, 3051, 3057, 3059, 3063, 3070, 3076, 3076, 3085, 3094, 3104, 3110, 3158, 3170, 3175, 3490, 3766, 3842
Zero-point energy: 10.526 eV
Entropy at 298.15 K (vibrations below 60 cm^-1 counted as 60): 610.4 J/(mol K)
Rotational constants (GHz): 0.389, 0.277, 0.231

45
CS(=O)(=O)[C@@H]1[C@H](NO)[C@@H]2CCCC[C@@H]2CC[C@@H](O)N1C=O C13H24N2O5S
C -1.862 -0.324 3.650
S -1.792 -0.432 1.890
O -2.927 0.267 1.352
O -1.606 -1.819 1.541
C -0.256 0.494 1.540
C -0.228 1.441 0.309
N -1.276 2.464 0.401
O -1.232 3.028 1.727
C -0.244 0.910 -1.136
C -1.368 -0.075 -1.479
C -1.530 -0.201 -2.998
C -0.178 -0.217 -3.735
C 0.956 -0.599 -2.793
C 1.150 0.486 -1.731
C 2.330 0.159 -0.796
C 2.345 -1.211 -0.128
C 1.089 -1.456 0.671
O 1.160 -2.714 1.279
N 0.860 -0.398 1.663
C 1.634 -0.345 2.787
O 1.447 0.413 3.720
H -2.024 0.716 3.920
H -2.705 -0.942 3.949
H -0.931 -0.694 4.070
H -0.199 1.168 2.397
H 0.712 1.981 0.446
H -2.175 1.992 0.395
H -1.098 3.961 1.550
H -0.505 1.816 -1.690
H -1.191 -1.061 -1.050
H -2.308 0.263 -1.044
H -2.085 -1.114 -3.216
H -2.138 0.627 -3.365
H -0.219 -0.897 -4.585
H 0.037 0.775 -4.142
H 0.732 -1.563 -2.327
H 1.890 -0.729 -3.343
H 1.491 1.372 -2.275
H 3.234 0.237 -1.405
H 2.425 0.931 -0.032
H 3.215 -1.293 0.527
H 2.428 -2.008 -0.866
H 0.233 -1.412 0.007
H 0.264 -2.916 1.575
H 2.446 -1.079 2.769